Dissociation curves, calculated (isolated molecules, molecules kept rigid in the shapes that they have in contact, zero with the same shapes far apart, ±0.1 kcal/mol):

formate, O=C[O-] and neopentane, CC(C)(C)C, O···H:

distance (Å): energy (kcal/mol)
1.91: -5.6
2.11: -8.5
2.31: -9.2
2.51: -8.8
2.71: -8.0
3.01: -6.5
3.31: -5.2
3.81: -3.5
4.31: -2.4
5.31: -1.2
6.31: -0.6
8.31: -0.3

uracil, O=c1cc[nH]c(=O)[nH]1 and nitromethane, C[N+](=O)[O-], H···O:

1.52: -3.5
1.72: -8.8
1.92: -9.9
2.12: -9.3
2.32: -8.1
2.62: -6.3
2.92: -4.7
3.42: -3.0
3.92: -2.0
4.92: -1.0
5.92: -0.6
7.92: -0.2

C#C[SiH3] and methyl formate, COC=O, Si···O:

2.90: -1.7
3.10: -3.2
3.30: -3.5
3.50: -3.3
3.70: -2.9
4.00: -2.2
4.30: -1.6
4.80: -1.0
5.30: -0.6
6.30: -0.2
7.30: -0.1
9.30: 0.0

F[C@@H]1N[C@@H]1[SiH3] and acetic acid, CC(=O)O, F···H:

1.47: -1.5
1.67: -6.1
1.87: -7.1
2.07: -6.6
2.27: -5.7
2.57: -4.3
2.87: -3.2
3.37: -2.0
3.87: -1.3
4.87: -0.6
5.87: -0.3
7.87: -0.1